Computed heats of reaction (gas phase, 298.15 K, ±0.03 eV)

reaction: heat of reaction (eV), Gibbs energy of reaction (eV), log10 K
- CCCC1CC(=O)N(CO)C1 -> O=C1CC(C2CC2)CN1CO + [H][H]: 1.561, 1.221, -20.6
- CC(C)C1CC(=O)N(CO)C1 -> O=C1CC(C2CC2)CN1CO + [H][H]: 1.639, 1.283, -21.7
- O=C1C(Cl)C(C2CC2)CN1CO + Cl -> O=C1CC(C2CC2)CN1CO + ClCl: 1.173, 1.156, -19.5
- O=C1CC(C2CC2Cl)CN1CO + Cl -> O=C1CC(C2CC2)CN1CO + ClCl: 1.203, 1.169, -19.8
- O=C1CC(C2CC2)CN1C(Cl)c1ccccc1 + Cl -> O=C1CC(C2CC2)CN1Cc1ccccc1 + ClCl: 1.307, 1.271, -21.5
- O=C1CC(C2CC2)CN1Cc1ccccc1Cl + Cl -> O=C1CC(C2CC2)CN1Cc1ccccc1 + ClCl: 1.287, 1.245, -21.1
- CN1CC(C2CC2)CC1=O + Cc1ccccc1 -> O=C1CC(C2CC2)CN1Cc1ccccc1 + C: -0.210, -0.048, 0.8
- O=C1C(Cl)C(C2CC2)CN1Cc1ccccc1 + Cl -> O=C1CC(C2CC2)CN1Cc1ccccc1 + ClCl: 1.199, 1.160, -19.6
- O=C1C(Cl)C(C2CC2)CN1F + Cl -> O=C1CC(C2CC2)CN1F + ClCl: 1.117, 1.093, -18.5
- CC(C)C1CC(=O)N(F)C1 -> O=C1CC(C2CC2)CN1F + [H][H]: 1.639, 1.283, -21.7
- CCCC1CC(=O)N(F)C1 -> O=C1CC(C2CC2)CN1F + [H][H]: 1.563, 1.226, -20.7
- O=C1CC(C2(Cl)CC2)CN1F + Cl -> O=C1CC(C2CC2)CN1F + ClCl: 1.281, 1.242, -21.0